**Isomers, calculated (isolated molecules, 298.15 K, ±0.3 kcal/mol)**

**C5H8O2**

isomer	relative enthalpy (kcal/mol)
C1C[C@H]2CO[C@H]2O1	31.1
C=COCC(C)=O	28.6
C=COC/C=C\O	41.0
C#CCOCCO	62.6
C[C@H]1C[C@@H]1C(=O)O	5.0
C#CCCOOC	114.3
CC/C=C/C(=O)O	0.0
C=C[C@H]1CCOO1	84.2

**C7H15N2OP**

isomer	relative enthalpy (kcal/mol)
C/N=C(\CP(C)C)NC(C)=O	0.0
C/N=C(/CP(C)C)NC(C)=O	1.0